**Effects of one substituent (computed, gas phase, 298.15 K, machine-learned potential, ±2 kJ/mol)**

Bond dissociation enthalpy:

substituent,molecule,product,bond dissociation enthalpy (kJ/mol)
acetoxy,CC(=O)OCC(C)OC(=O)CS,CC(=O)OCC(C)OC(=O)[CH]S + [H],359.4
ethyl,CCCC(C)OC(=O)CS,CCCC(C)OC(=O)[CH]S + [H],353.3
4-fluorophenyl,CC(Cc1ccc(F)cc1)OC(=O)CS,CC(Cc1ccc(F)cc1)OC(=O)[CH]S + [H],352.3
cyanomethyl,CC(CCC#N)OC(=O)CS,CC(CCC#N)OC(=O)[CH]S + [H],357.4
fluoromethyl,CC(CCF)OC(=O)CS,CC(CCF)OC(=O)[CH]S + [H],351.5

Deprotonation enthalpy:

substituent,molecule,product,deprotonation enthalpy (kJ/mol)
hydroxymethyl,Cc1cc(CO)[nH]n1,Cc1cc(CO)[n-]n1,1454.2
methoxycarbonyl,COC(=O)c1cc(C)n[nH]1,COC(=O)c1cc(C)n[n-]1,1449.0
methylthio,CSc1cc(C)n[nH]1,CSc1cc(C)n[n-]1,1465.6
cyclopropyl,Cc1cc(C2CC2)[nH]n1,Cc1cc(C2CC2)[n-]n1,1487.2
carbamoyl,Cc1cc(C(N)=O)[nH]n1,Cc1cc(C(N)=O)[n-]n1,1430.3

Proton affinity:

substituent,molecule,product,proton affinity (kJ/mol)
vinyl,C=CCC(=O)CC1CC1,C=CCC(=[OH+])CC1CC1,857.3
mercapto,O=C(CS)CC1CC1,[OH+]=C(CS)CC1CC1,849.8
hydroxy,O=C(CO)CC1CC1,OCC(=[OH+])CC1CC1,841.9
H,(2-oxopropyl)cyclopropane (CC(=O)CC1CC1),CC(=[OH+])CC1CC1,852.8
methylthio,CSCC(=O)CC1CC1,CSCC(=[OH+])CC1CC1,869.4